# Enthalpies of homolysis (computed, gas phase, 298.15 K, some bonds left out, ±0.5 kcal/mol)

## COc1nc(P(C)C)ncc1COc1cccc(F)c1

bond: radicals formed; enthalpy of homolysis (kcal/mol)
- C-O: methyl radical, [CH3] + CP(C)c1ncc(COc2cccc(F)c2)c([O])n1; 77.3
- C-O: methoxy radical, C[O] + CP(C)c1n[c]c(COc2cccc(F)c2)cn1; 106.0
- C-P: COc1n[c]ncc1COc1cccc(F)c1 + C[P]C; 82.8
- C-P: COc1nc([P]C)ncc1COc1cccc(F)c1 + methyl radical, [CH3]; 72.2
- C-C: COc1[c]cnc(P(C)C)n1 + [CH2]Oc1cccc(F)c1; 103.7
- C-O: [CH2]c1cnc(P(C)C)nc1OC + [O]c1cccc(F)c1; 54.1
- C-O: COc1nc(P(C)C)ncc1C[O] + Fc1c[c]ccc1; 101.9
- C-F: COc1nc(P(C)C)ncc1COc1c[c]ccc1 + fluorine atom, [F]; 126.4
- C-H: [CH2]Oc1nc(P(C)C)ncc1COc1cccc(F)c1 + hydrogen atom, [H]; 99.4
- C-H: [CH2]P(C)c1ncc(COc2cccc(F)c2)c(OC)n1 + hydrogen atom, [H]; 97.9
- C-H: COc1nc(P(C)C)n[c]c1COc1cccc(F)c1 + hydrogen atom, [H]; 107.7
- C-H: COc1nc(P(C)C)ncc1[CH]Oc1cccc(F)c1 + hydrogen atom, [H]; 84.4
- C-H: COc1nc(P(C)C)ncc1COc1[c]ccc(F)c1 + hydrogen atom, [H]; 113.7
- C-H: COc1nc(P(C)C)ncc1COc1c[c]cc(F)c1 + hydrogen atom, [H]; 113.1
- C-H: COc1nc(P(C)C)ncc1COc1cc[c]c(F)c1 + hydrogen atom, [H]; 116.2
- C-H: COc1nc(P(C)C)ncc1COc1[c]c(F)ccc1 + hydrogen atom, [H]; 115.4

## OCc1cocc1C1CC1

- C-O: hydroxyl radical, [OH] + [CH2]c1cocc1C1CC1; 82.5
- C-C: [CH2]O + [c]1cocc1C1CC1; 106.5
- C-C: OCc1[c]coc1 + [CH]1CC1; 120.2
- O-H: [O]Cc1cocc1C1CC1 + hydrogen atom, [H]; 106.2
- C-H: O[CH]c1cocc1C1CC1 + hydrogen atom, [H]; 85.7
- C-H: OCc1[c]occ1C1CC1 + hydrogen atom, [H]; 119.3
- C-H: OCc1co[c]c1C1CC1 + hydrogen atom, [H]; 119.7
- C-H: OCc1cocc1[C]1CC1 + hydrogen atom, [H]; 99.2
- C-H: OCc1cocc1C1[CH]C1 + hydrogen atom, [H]; 109.5

## CN(C)COC(=N)CC(F)F

- C-N: methyl radical, [CH3] + C[N]COC(=N)CC(F)F; 82.8
- C-N: C[N]C + [CH2]OC(=N)CC(F)F; 85.3
- C-O: [CH2]N(C)C + N=C([O])CC(F)F; 77.0
- C-O: CN(C)C[O] + N=[C]CC(F)F; 98.5
- C-C: CN(C)CO[C]=N + [CH2]C(F)F; 93.9
- C-C: [CH2]C(=N)OCN(C)C + F[CH]F; 88.8
- C-F: CN(C)COC(=N)C[CH]F + fluorine atom, [F]; 121.7
- C-H: [CH2]N(C)COC(=N)CC(F)F + hydrogen atom, [H]; 95.5
- C-H: CN(C)[CH]OC(=N)CC(F)F + hydrogen atom, [H]; 96.3
- N-H: CN(C)COC(=[N])CC(F)F + hydrogen atom, [H]; 98.6
- C-H: CN(C)COC(=N)[CH]C(F)F + hydrogen atom, [H]; 96.3
- C-H: CN(C)COC(=N)C[C](F)F + hydrogen atom, [H]; 102.5

## CC(O)=Cc1ccco1

- C-C: methyl radical, [CH3] + O[C]=Cc1ccco1; 106.3
- C-O: C[C]=Cc1ccco1 + hydroxyl radical, [OH]; 113.6
- C-C: [CH]=C(C)O + [c]1ccco1; 131.2
- C-H: [CH2]C(O)=Cc1ccco1 + hydrogen atom, [H]; 85.3
- C-H: CC(O)=[C]c1ccco1 + hydrogen atom, [H]; 107.6
- C-H: CC(O)=Cc1[c]cco1 + hydrogen atom, [H]; 120.4
- C-H: CC(O)=Cc1c[c]co1 + hydrogen atom, [H]; 120.0
- C-H: CC(O)=Cc1cc[c]o1 + hydrogen atom, [H]; 120.4

## CC(S)CCC(C)(C)C

- C-C: methyl radical, [CH3] + CC(C)(C)CC[CH]S; 83.8
- C-S: C[CH]CCC(C)(C)C + sulfanyl radical, [SH]; 74.1
- C-C: C[CH]S + [CH2]CC(C)(C)C; 82.6
- C-C: [CH2]C(C)S + [CH2]C(C)(C)C; 87.9
- C-C: [CH2]CC(C)S + tert-butyl radical, C[C](C)C; 85.8
- C-C: C[C](C)CCC(C)S + methyl radical, [CH3]; 86.6
- C-H: [CH2]C(S)CCC(C)(C)C + hydrogen atom, [H]; 100.7
- C-H: C[C](S)CCC(C)(C)C + hydrogen atom, [H]; 92.9
- S-H: CC([S])CCC(C)(C)C + hydrogen atom, [H]; 87.4
- C-H: CC(S)[CH]CC(C)(C)C + hydrogen atom, [H]; 97.0
- C-H: CC(S)C[CH]C(C)(C)C + hydrogen atom, [H]; 99.3
- C-H: [CH2]C(C)(C)CCC(C)S + hydrogen atom, [H]; 101.8

## N#Cc1ccc(COC(=O)O)cc1

- C-C: [C]#N + O=C(O)OCc1cc[c]cc1; 133.4
- C-C: N#Cc1cc[c]cc1 + [CH2]OC(=O)O; 102.7
- C-O: [CH2]c1ccc(C#N)cc1 + [O]C(=O)O; 75.8
- C-O: N#Cc1ccc(C[O])cc1 + O=[C]O; 101.4
- C-O: N#Cc1ccc(CO[C]=O)cc1 + hydroxyl radical, [OH]; 112.0
- C-H: N#Cc1[c]cc(COC(=O)O)cc1 + hydrogen atom, [H]; 114.7
- C-H: N#Cc1c[c]c(COC(=O)O)cc1 + hydrogen atom, [H]; 113.7
- C-H: N#Cc1ccc([CH]OC(=O)O)cc1 + hydrogen atom, [H]; 85.7
- O-H: N#Cc1ccc(COC([O])=O)cc1 + hydrogen atom, [H]; 110.9

## CN1CCC(F)CC1

- C-N: methyl radical, [CH3] + FC1CC[N]CC1; 80.6
- C-F: CN1CC[CH]CC1 + fluorine atom, [F]; 115.4
- C-H: [CH2]N1CCC(F)CC1 + hydrogen atom, [H]; 93.0
- C-H: CN1[CH]CC(F)CC1 + hydrogen atom, [H]; 92.9
- C-H: CN1C[CH]C(F)CC1 + hydrogen atom, [H]; 101.3
- C-H: CN1CC[C](F)CC1 + hydrogen atom, [H]; 99.7

## O=CN1CCCCC1

- C-N: formyl radical, [CH]=O + C1CC[N]CC1; 95.1
- C-H: O=[C]N1CCCCC1 + hydrogen atom, [H]; 94.2
- C-H: O=CN1[CH]CCCC1 + hydrogen atom, [H]; 96.2
- C-H: O=CN1C[CH]CCC1 + hydrogen atom, [H]; 100.5
- C-H: O=CN1CC[CH]CC1 + hydrogen atom, [H]; 99.3